**Dissociation curves (calculated, gas phase, molecules kept rigid in the shapes that they have in contact, zero with the same shapes far apart, from a machine-learned potential, ±0.4 kJ/mol)**

**CS/C=C/CCl and CCO, S···H**

{"distance_angstrom": 2.13, "energy_kj_per_mol": -9.3}
{"distance_angstrom": 2.33, "energy_kj_per_mol": -20.6}
{"distance_angstrom": 2.53, "energy_kj_per_mol": -23.0}
{"distance_angstrom": 2.73, "energy_kj_per_mol": -21.6}
{"distance_angstrom": 2.93, "energy_kj_per_mol": -18.7}
{"distance_angstrom": 3.23, "energy_kj_per_mol": -14.1}
{"distance_angstrom": 3.53, "energy_kj_per_mol": -10.3}
{"distance_angstrom": 4.03, "energy_kj_per_mol": -6.0}
{"distance_angstrom": 4.53, "energy_kj_per_mol": -3.6}
{"distance_angstrom": 5.53, "energy_kj_per_mol": -1.4}
{"distance_angstrom": 6.53, "energy_kj_per_mol": -0.7}
{"distance_angstrom": 8.53, "energy_kj_per_mol": -0.2}

**CS(=O)(=O)CF and C1CO1, S···O**

{"distance_angstrom": 3.13, "energy_kj_per_mol": -17.0}
{"distance_angstrom": 3.33, "energy_kj_per_mol": -28.5}
{"distance_angstrom": 3.53, "energy_kj_per_mol": -31.3}
{"distance_angstrom": 3.73, "energy_kj_per_mol": -29.7}
{"distance_angstrom": 3.93, "energy_kj_per_mol": -26.5}
{"distance_angstrom": 4.23, "energy_kj_per_mol": -21.0}
{"distance_angstrom": 4.53, "energy_kj_per_mol": -16.1}
{"distance_angstrom": 5.03, "energy_kj_per_mol": -10.3}
{"distance_angstrom": 5.53, "energy_kj_per_mol": -6.7}
{"distance_angstrom": 6.53, "energy_kj_per_mol": -3.2}
{"distance_angstrom": 7.53, "energy_kj_per_mol": -1.8}
{"distance_angstrom": 9.53, "energy_kj_per_mol": -0.7}

**CS[C@@H]1CCO1 and Clc1ccccc1, C···Cl**

{"distance_angstrom": 3.25, "energy_kj_per_mol": -12.0}
{"distance_angstrom": 3.45, "energy_kj_per_mol": -19.6}
{"distance_angstrom": 3.65, "energy_kj_per_mol": -21.4}
{"distance_angstrom": 3.85, "energy_kj_per_mol": -20.3}
{"distance_angstrom": 4.05, "energy_kj_per_mol": -18.1}
{"distance_angstrom": 4.35, "energy_kj_per_mol": -14.2}
{"distance_angstrom": 4.65, "energy_kj_per_mol": -10.8}
{"distance_angstrom": 5.15, "energy_kj_per_mol": -6.7}
{"distance_angstrom": 5.65, "energy_kj_per_mol": -4.2}
{"distance_angstrom": 6.65, "energy_kj_per_mol": -1.9}
{"distance_angstrom": 7.65, "energy_kj_per_mol": -1.0}
{"distance_angstrom": 9.65, "energy_kj_per_mol": -0.3}

**CO[C@@](C)(O)Cl and O=c1cc[nH]c(=O)[nH]1, H···O**

{"distance_angstrom": 1.43, "energy_kj_per_mol": -12.5}
{"distance_angstrom": 1.63, "energy_kj_per_mol": -38.0}
{"distance_angstrom": 1.83, "energy_kj_per_mol": -43.6}
{"distance_angstrom": 2.03, "energy_kj_per_mol": -40.6}
{"distance_angstrom": 2.23, "energy_kj_per_mol": -34.6}
{"distance_angstrom": 2.53, "energy_kj_per_mol": -25.2}
{"distance_angstrom": 2.83, "energy_kj_per_mol": -17.6}
{"distance_angstrom": 3.33, "energy_kj_per_mol": -9.4}
{"distance_angstrom": 3.83, "energy_kj_per_mol": -5.2}
{"distance_angstrom": 4.83, "energy_kj_per_mol": -1.8}
{"distance_angstrom": 5.83, "energy_kj_per_mol": -0.7}
{"distance_angstrom": 7.83, "energy_kj_per_mol": -0.3}

**N=C/C=C/N and CN, H···N**

{"distance_angstrom": 1.64, "energy_kj_per_mol": -13.0}
{"distance_angstrom": 1.84, "energy_kj_per_mol": -27.1}
{"distance_angstrom": 2.04, "energy_kj_per_mol": -30.2}
{"distance_angstrom": 2.24, "energy_kj_per_mol": -28.5}
{"distance_angstrom": 2.44, "energy_kj_per_mol": -25.0}
{"distance_angstrom": 2.74, "energy_kj_per_mol": -19.5}
{"distance_angstrom": 3.04, "energy_kj_per_mol": -14.8}
{"distance_angstrom": 3.54, "energy_kj_per_mol": -9.5}
{"distance_angstrom": 4.04, "energy_kj_per_mol": -6.3}
{"distance_angstrom": 5.04, "energy_kj_per_mol": -3.1}
{"distance_angstrom": 6.04, "energy_kj_per_mol": -1.7}
{"distance_angstrom": 8.04, "energy_kj_per_mol": -0.8}

**C[C@@H](Br)C(F)F and Clc1ccccc1, Br···C**

{"distance_angstrom": 3.71, "energy_kj_per_mol": -10.3}
{"distance_angstrom": 3.91, "energy_kj_per_mol": -19.2}
{"distance_angstrom": 4.11, "energy_kj_per_mol": -21.3}
{"distance_angstrom": 4.31, "energy_kj_per_mol": -20.1}
{"distance_angstrom": 4.51, "energy_kj_per_mol": -17.6}
{"distance_angstrom": 4.81, "energy_kj_per_mol": -13.6}
{"distance_angstrom": 5.11, "energy_kj_per_mol": -10.2}
{"distance_angstrom": 5.61, "energy_kj_per_mol": -6.2}
{"distance_angstrom": 6.11, "energy_kj_per_mol": -3.9}
{"distance_angstrom": 7.11, "energy_kj_per_mol": -1.8}
{"distance_angstrom": 8.11, "energy_kj_per_mol": -0.9}
{"distance_angstrom": 10.11, "energy_kj_per_mol": -0.3}